Electron affinities of radicals (calculated, gas phase, 298.15 K, machine-learned potential, ±2 kJ/mol)

| radical | anion | electron affinity (kJ/mol) |
| --- | --- | --- |
| [CH2]C(=O)c1coc(CN)n1 | [CH2-]C(=O)c1coc(CN)n1 | 202.2 |
| CC(=O)c1coc(C[NH])n1 | CC(=O)c1coc(C[NH-])n1 | 134.3 |